Tautomers (calculated, isolated molecules, 298.15 K, ±0.018 eV):

tautomer A	tautomer B	ΔH (A to B) (eV)	ΔG (A to B) (eV)
CCNC(=O)OC=CO	CCNC(=O)OCC=O	-0.283	-0.298
CCN=C(O)OC=CO	CCNC(=O)OCC=O	-1.190	-1.181
CCN=C(O)OCC=O	CCNC(=O)OCC=O	-0.845	-0.849